## Calculated conformers (gas phase, atoms numbered as in the SMILES, hydrogens last, ±0.004 eV)

### C=C/C=[N+](\C)[O-]

conformer: shape, relative energy (eV)
- 1: C1-C2-C3-N4 -179°, 0.000
- 2: C1-C2-C3-N4 -26°, 0.145

### C[C@H]1CCC[C@@H](P(C)(C)=O)C1

- 1: C5-C6-P7-C8 -64°; C1 on C2 equatorial; P7 on C6 equatorial, 0.000
- 2: C5-C6-P7-C8 74°; C1 on C2 equatorial; P7 on C6 equatorial, 0.010
- 3: C5-C6-P7-C8 -69°, 0.236
- 4: C5-C6-P7-C8 62°, 0.262
- 5: C5-C6-P7-C8 177°, 0.271

### C=Cc1cccc(OCCN)c1

- 1: C1-C2-C3-C4 176°; C6-C7-O8-C9 -180°; C7-O8-C9-C10 178°; O8-C9-C10-N11 -66°; C9-C10-N11-H23 62°, 0.000
- 2: C1-C2-C3-C4 -6°; C6-C7-O8-C9 1°; C7-O8-C9-C10 176°; O8-C9-C10-N11 -66°; C9-C10-N11-H23 62°, 0.007
- 3: C1-C2-C3-C4 1°; C6-C7-O8-C9 -1°; C7-O8-C9-C10 -179°; O8-C9-C10-N11 62°; C9-C10-N11-H23 -55°, 0.013
- 4: C1-C2-C3-C4 -171°; C6-C7-O8-C9 -2°; C7-O8-C9-C10 -176°; O8-C9-C10-N11 62°; C9-C10-N11-H23 -54°, 0.018
- 5: C1-C2-C3-C4 -5°; C6-C7-O8-C9 2°; C7-O8-C9-C10 179°; O8-C9-C10-N11 -177°; C9-C10-N11-H23 76°, 0.061

### C=C/C=C/OCOC

- 1: C1-C2-C3-C4 -180°; C3-C4-O5-C6 -9°; C4-O5-C6-O7 71°; O5-C6-O7-C8 64°, 0.000
- 2: C1-C2-C3-C4 -180°; C3-C4-O5-C6 174°; C4-O5-C6-O7 -66°; O5-C6-O7-C8 -64°, 0.011
- 3: C1-C2-C3-C4 180°; C3-C4-O5-C6 2°; C4-O5-C6-O7 -180°; O5-C6-O7-C8 -69°, 0.067
- 4: C1-C2-C3-C4 36°; C3-C4-O5-C6 10°; C4-O5-C6-O7 -73°; O5-C6-O7-C8 -64°, 0.122
- 5: C1-C2-C3-C4 -180°; C3-C4-O5-C6 9°; C4-O5-C6-O7 -75°; O5-C6-O7-C8 -178°, 0.140